Calculated proton affinities of CC(CC(C)(C)C)OO (gas phase, 298.15 K, ±0.5 kcal/mol)

{"ion_formed": "CC(CC(C)(C)C)[OH+]O", "atom": "O", "proton_affinity_kcal_per_mol": 186.6}
{"ion_formed": "CC(CC(C)(C)C)O[OH2+]", "atom": "O", "proton_affinity_kcal_per_mol": 181.3}